**Conformers (calculated, isolated molecules, atoms numbered as in the SMILES, hydrogens last, machine-learned potential, ±0.1 kcal/mol)**

**NC(=O)CCc1cccc(F)c1**

conformer  shape                                                                     relative energy (kcal/mol)
1          H13-N1-C2-O3 5°; N1-C2-C4-C5 135°; C2-C4-C5-C6 -68°; C4-C5-C6-C7 90°      0.00
2          H13-N1-C2-O3 169°; N1-C2-C4-C5 136°; C2-C4-C5-C6 -68°; C4-C5-C6-C7 -90°   0.04
3          H13-N1-C2-O3 175°; N1-C2-C4-C5 -162°; C2-C4-C5-C6 -177°; C4-C5-C6-C7 93°  1.06

**NC(=O)CCc1cccc(N)c1**

conformer  shape                                                                                           relative energy (kcal/mol)
1          H13-N1-C2-O3 -165°; N1-C2-C4-C5 -122°; C2-C4-C5-C6 65°; C4-C5-C6-C7 90°; C9-C10-N11-H22 158°    0.00
2          H13-N1-C2-O3 -162°; N1-C2-C4-C5 -115°; C2-C4-C5-C6 64°; C4-C5-C6-C7 -94°; C9-C10-N11-H22 -156°  0.44
3          H13-N1-C2-O3 12°; N1-C2-C4-C5 111°; C2-C4-C5-C6 -62°; C4-C5-C6-C7 97°; C9-C10-N11-H22 155°      0.44
4          H13-N1-C2-O3 0°; N1-C2-C4-C5 178°; C2-C4-C5-C6 -179°; C4-C5-C6-C7 -89°; C9-C10-N11-H22 -27°     1.46

**NC(=O)CCc1cccc([N+](=O)[O-])c1**

conformer  shape                                                                                        relative energy (kcal/mol)
1          H15-N1-C2-O3 1°; N1-C2-C4-C5 145°; C2-C4-C5-C6 -67°; C4-C5-C6-C7 93°; C9-C10-N11-O12 1°      0.00
2          H15-N1-C2-O3 -177°; N1-C2-C4-C5 -146°; C2-C4-C5-C6 68°; C4-C5-C6-C7 -92°; C9-C10-N11-O12 1°  0.00
3          H15-N1-C2-O3 -174°; N1-C2-C4-C5 -142°; C2-C4-C5-C6 69°; C4-C5-C6-C7 88°; C9-C10-N11-O12 -2°  0.86
4          H15-N1-C2-O3 7°; N1-C2-C4-C5 179°; C2-C4-C5-C6 179°; C4-C5-C6-C7 -91°; C9-C10-N11-O12 -3°    1.54

**NC(=O)c1cccc(CCC=O)c1**

conformer  shape                                                                                           relative energy (kcal/mol)
1          H14-N1-C2-O3 -162°; N1-C2-C4-C5 -162°; C7-C8-C9-C10 84°; C8-C9-C10-C11 74°; C9-C10-C11-O12 9°   0.00
2          H14-N1-C2-O3 -9°; N1-C2-C4-C5 20°; C7-C8-C9-C10 96°; C8-C9-C10-C11 -75°; C9-C10-C11-O12 -10°    0.56
3          H14-N1-C2-O3 5°; N1-C2-C4-C5 173°; C7-C8-C9-C10 91°; C8-C9-C10-C11 77°; C9-C10-C11-O12 10°      0.69
4          H14-N1-C2-O3 160°; N1-C2-C4-C5 -20°; C7-C8-C9-C10 -97°; C8-C9-C10-C11 180°; C9-C10-C11-O12 -1°  0.92
5          H14-N1-C2-O3 10°; N1-C2-C4-C5 159°; C7-C8-C9-C10 91°; C8-C9-C10-C11 -77°; C9-C10-C11-O12 -11°   1.16

**NC(=O)c1cccc(CCCO)c1**

conformer  shape                                                                                           relative energy (kcal/mol)
1          H14-N1-C2-O3 -163°; N1-C2-C4-C5 -163°; C7-C8-C9-C10 86°; C8-C9-C10-C11 56°; C9-C10-C11-O12 54°  0.00
2          H14-N1-C2-O3 10°; N1-C2-C4-C5 162°; C7-C8-C9-C10 80°; C8-C9-C10-C11 59°; C9-C10-C11-O12 57°     0.19
3          H14-N1-C2-O3 -9°; N1-C2-C4-C5 23°; C7-C8-C9-C10 85°; C8-C9-C10-C11 60°; C9-C10-C11-O12 59°      0.20
4          H14-N1-C2-O3 -10°; N1-C2-C4-C5 21°; C7-C8-C9-C10 103°; C8-C9-C10-C11 -60°; C9-C10-C11-O12 -59°  0.37
5          H14-N1-C2-O3 -160°; N1-C2-C4-C5 21°; C7-C8-C9-C10 72°; C8-C9-C10-C11 56°; C9-C10-C11-O12 59°    0.95

**NC(=O)c1cccc(CCCl)c1**

conformer  shape                                                                        relative energy (kcal/mol)
1          H13-N1-C2-O3 -159°; N1-C2-C4-C5 -159°; C7-C8-C9-C10 86°; C8-C9-C10-Cl11 67°  0.00
2          H13-N1-C2-O3 -159°; N1-C2-C4-C5 21°; C7-C8-C9-C10 92°; C8-C9-C10-Cl11 -179°  0.07
3          H13-N1-C2-O3 -10°; N1-C2-C4-C5 18°; C7-C8-C9-C10 -99°; C8-C9-C10-Cl11 66°    0.12
4          H13-N1-C2-O3 -10°; N1-C2-C4-C5 19°; C7-C8-C9-C10 96°; C8-C9-C10-Cl11 -67°    0.19
5          H13-N1-C2-O3 -9°; N1-C2-C4-C5 -160°; C7-C8-C9-C10 87°; C8-C9-C10-Cl11 180°   0.36